**Bonds broken and formed (computed, gas phase, 298.15 K, bond dissociation enthalpies in kJ/mol, ±2 kJ/mol)**

COC(O)COP(=O)(O)O + hydrogen ([H][H]) -> methyl phosphate (COP(=O)(O)O) + COCO; broken C-C in COC(O)COP(=O)(O)O 392.8, H-H in hydrogen ([H][H]) 435.4; formed C-H in methyl phosphate (COP(=O)(O)O) 419.0, C-H in COCO 402.5; ΔH 828.2 - 821.5 = 6.7 kJ/mol